Distorted molecules: calculated positions (Å), relaxed positions (Å), forces (eV/Å, ±0.009) and work on the way back, half of force times distance (eV); atoms in the order of the SMILES, hydrogens last

# NC(=O)CSCC(F)F

Positions:
N1 -1.668 0.372 1.068
C2 -0.809 1.425 1.030
O3 -1.217 2.694 0.956
C4 0.658 1.043 1.063
S5 1.407 1.023 -0.586
C6 0.451 -0.239 -1.444
C7 0.764 -1.645 -1.010
F8 0.122 -2.526 -1.816
F9 0.295 -1.870 0.257
H10 -1.342 -0.574 1.124
H11 -2.653 0.563 1.062
H12 0.827 0.096 1.569
H13 1.192 1.834 1.584
H14 -0.620 -0.059 -1.358
H15 0.731 -0.143 -2.493
H16 1.827 -1.878 -1.011

Relaxed positions:
N1 -1.668 0.372 1.068
C2 -0.809 1.425 1.030
O3 -1.180 2.579 0.963
C4 0.658 1.043 1.063
S5 1.407 1.023 -0.586
C6 0.451 -0.239 -1.444
C7 0.764 -1.645 -1.010
F8 0.122 -2.526 -1.816
F9 0.295 -1.870 0.257
H10 -1.342 -0.574 1.124
H11 -2.653 0.563 1.062
H12 0.827 0.096 1.569
H13 1.192 1.834 1.584
H14 -0.620 -0.059 -1.358
H15 0.731 -0.143 -2.493
H16 1.827 -1.878 -1.011

Forces:
N1 0.191 0.886 -0.045
C2 -1.778 4.752 -0.278
O3 1.832 -5.990 0.352
C4 -0.235 0.340 -0.017
S5 -0.012 -0.008 -0.009
C6 0.035 -0.009 0.007
C7 0.030 0.028 -0.034
F8 -0.010 -0.012 -0.002
F9 -0.020 0.001 0.036
H10 0.077 -0.027 0.003
H11 -0.023 0.016 -0.003
H12 -0.063 0.021 -0.002
H13 0.007 -0.006 -0.008
H14 -0.015 0.008 -0.004
H15 -0.008 0.007 0.003
H16 -0.007 -0.005 0.002

Work:
N1 0.000
C2 0.000
O3 0.380
C4 0.000
S5 0.000
C6 0.000
C7 0.000
F8 0.000
F9 0.000
H10 0.000
H11 0.000
H12 0.000
H13 0.000
H14 0.000
H15 0.000
H16 0.000

Sum of the work: 0.380 eV. Energy above the relaxed shape: 0.438 eV

# CN(C)/C(O)=C/C(=O)CO

Positions:
C1 2.942 0.463 0.626
N2 1.583 0.752 0.211
C3 1.174 2.141 0.177
C4 0.700 -0.314 0.095
O5 1.117 -1.448 0.200
C6 -0.689 0.020 -0.158
C7 -1.558 -1.078 -0.308
O8 -1.195 -2.279 -0.230
C9 -3.028 -0.824 -0.578
O10 -3.735 -2.026 -0.704
H11 3.635 1.023 0.002
H12 3.139 -0.596 0.516
H13 3.097 0.748 1.668
H14 0.597 2.352 -0.722
H15 2.069 2.758 0.162
H16 0.578 2.408 1.052
H17 0.310 -2.040 0.055
H18 -1.076 1.021 -0.231
H19 -3.435 -0.226 0.242
H20 -3.116 -0.232 -1.494
H21 -3.072 -2.718 -0.575

Relaxed positions:
C1 2.942 0.463 0.626
N2 1.583 0.752 0.211
C3 1.174 2.141 0.177
C4 0.664 -0.216 0.087
O5 1.117 -1.448 0.200
C6 -0.689 0.020 -0.158
C7 -1.558 -1.078 -0.308
O8 -1.195 -2.279 -0.230
C9 -3.028 -0.824 -0.578
O10 -3.735 -2.026 -0.704
H11 3.635 1.023 0.002
H12 3.139 -0.596 0.516
H13 3.097 0.748 1.668
H14 0.597 2.352 -0.722
H15 2.069 2.758 0.162
H16 0.578 2.408 1.052
H17 0.310 -2.040 0.055
H18 -1.076 1.021 -0.231
H19 -3.435 -0.226 0.242
H20 -3.116 -0.232 -1.494
H21 -3.072 -2.718 -0.575

Forces:
C1 0.030 0.240 0.007
N2 -0.120 -1.880 -0.004
C3 -0.223 -0.262 -0.006
C4 -2.912 8.594 -0.744
O5 1.950 -4.937 0.472
C6 1.007 -1.499 0.192
C7 -0.048 0.753 -0.019
O8 0.442 -0.346 0.087
C9 -0.030 -0.019 -0.009
O10 -0.012 -0.023 0.000
H11 0.071 -0.022 0.014
H12 0.046 0.002 0.004
H13 0.060 -0.011 0.025
H14 -0.002 0.009 0.005
H15 0.006 -0.052 0.001
H16 -0.009 0.023 -0.003
H17 -0.492 -0.555 -0.081
H18 0.258 0.005 0.052
H19 -0.003 -0.008 -0.008
H20 -0.003 -0.015 0.014
H21 -0.013 0.003 -0.003

Work:
C1 0.000
N2 0.000
C3 0.000
C4 0.476
O5 0.000
C6 0.000
C7 0.000
O8 0.000
C9 0.000
O10 0.000
H11 0.000
H12 0.000
H13 0.000
H14 0.000
H15 0.000
H16 0.000
H17 0.000
H18 0.000
H19 0.000
H20 0.000
H21 0.000

Sum of the work: 0.476 eV. Energy above the relaxed shape: 0.446 eV

# C/C(=C/CC(=O)O)Oc1ccccc1

Positions:
C1 -0.804 1.560 -2.151
C2 0.330 1.023 -1.347
C3 1.268 1.744 -0.736
C4 2.356 1.151 0.095
C5 2.177 1.440 1.563
O6 1.216 1.950 2.076
O7 3.252 1.038 2.273
O8 0.399 -0.362 -1.311
C9 -0.517 -1.004 -0.508
C10 -1.089 -0.401 0.606
C11 -1.891 -1.227 1.212
C12 -2.288 -2.450 1.066
C13 -1.696 -3.042 -0.046
C14 -0.812 -2.323 -0.838
H15 -0.751 1.180 -3.172
H16 -0.781 2.646 -2.172
H17 -1.754 1.238 -1.726
H18 1.216 2.821 -0.821
H19 3.339 1.521 -0.198
H20 2.381 0.068 -0.022
H21 3.052 1.230 3.198
H22 -0.830 0.616 0.871
H23 -2.428 -0.667 2.252
H24 -2.980 -3.012 1.677
H25 -1.927 -4.066 -0.304
H26 -0.347 -2.762 -1.709

Relaxed positions:
C1 -0.804 1.560 -2.151
C2 0.330 1.023 -1.347
C3 1.268 1.744 -0.736
C4 2.356 1.151 0.095
C5 2.177 1.440 1.563
O6 1.216 1.950 2.076
O7 3.252 1.038 2.273
O8 0.399 -0.362 -1.311
C9 -0.517 -1.004 -0.508
C10 -1.089 -0.401 0.606
C11 -1.981 -1.134 1.385
C12 -2.288 -2.450 1.066
C13 -1.696 -3.042 -0.046
C14 -0.812 -2.323 -0.838
H15 -0.751 1.180 -3.172
H16 -0.781 2.646 -2.172
H17 -1.754 1.238 -1.726
H18 1.216 2.821 -0.821
H19 3.339 1.521 -0.198
H20 2.381 0.068 -0.022
H21 3.052 1.230 3.198
H22 -0.830 0.616 0.871
H23 -2.428 -0.667 2.252
H24 -2.980 -3.012 1.677
H25 -1.927 -4.066 -0.304
H26 -0.347 -2.762 -1.709

Forces:
C1 0.007 0.004 -0.027
C2 0.003 -0.053 0.014
C3 -0.001 0.037 0.014
C4 -0.008 0.015 -0.005
C5 0.032 -0.011 -0.011
O6 -0.024 0.000 -0.001
O7 -0.012 0.005 0.011
O8 0.026 -0.058 -0.115
C9 0.693 0.413 -0.662
C10 3.077 1.316 -3.431
C11 -4.785 5.257 9.372
C12 -0.251 -4.523 -2.190
C13 -0.036 -0.937 -0.465
C14 -0.015 -0.104 -0.044
H15 0.001 0.008 0.022
H16 0.000 0.001 0.002
H17 -0.014 -0.007 0.000
H18 -0.001 -0.023 0.003
H19 0.009 0.002 0.004
H20 0.003 -0.018 -0.001
H21 0.004 0.000 -0.006
H22 -0.259 -0.154 0.262
H23 1.435 -1.503 -2.788
H24 0.067 0.385 0.127
H25 0.058 -0.066 -0.108
H26 -0.012 0.014 0.024

Work:
C1 0.000
C2 0.000
C3 0.000
C4 0.000
C5 0.000
O6 0.000
O7 0.000
O8 0.000
C9 0.000
C10 0.000
C11 1.270
C12 0.000
C13 0.000
C14 0.000
H15 0.000
H16 0.000
H17 0.000
H18 0.000
H19 0.000
H20 0.000
H21 0.000
H22 0.000
H23 0.000
H24 0.000
H25 0.000
H26 0.000

Sum of the work: 1.270 eV. Energy above the relaxed shape: 1.399 eV

# COc1ccc(COC(=N)CCC(=O)O)cc1

Positions:
C1 4.095 1.474 2.195
O2 3.686 0.338 1.496
C3 2.311 0.027 1.595
C4 2.039 -1.204 0.880
C5 0.593 -1.546 0.854
C6 -0.314 -0.745 1.403
C7 -1.796 -1.115 1.364
O8 -2.526 -0.354 0.363
C9 -2.413 -0.928 -0.850
N10 -1.832 -2.005 -1.065
C11 -2.900 -0.003 -1.953
C12 -1.776 1.046 -2.303
C13 -0.815 0.383 -3.150
O14 -0.843 -0.639 -3.710
O15 0.339 1.284 -3.247
C16 0.009 0.424 2.111
C17 1.345 0.798 2.096
H18 3.852 1.449 3.293
H19 3.700 2.370 1.640
H20 5.118 1.546 2.032
H21 2.685 -1.806 0.346
H22 0.376 -2.529 0.363
H23 -2.323 -0.814 2.288
H24 -1.929 -2.249 1.239
H25 -1.859 -2.236 -2.105
H26 -3.232 -0.496 -2.829
H27 -3.774 0.480 -1.547
H28 -1.388 1.450 -1.361
H29 -2.203 1.903 -2.871
H30 0.924 0.859 -3.789
H31 -0.720 1.041 2.476
H32 1.683 1.725 2.639

Relaxed positions:
C1 4.095 1.476 2.142
O2 3.679 0.283 1.507
C3 2.347 0.010 1.524
C4 1.964 -1.179 0.900
C5 0.631 -1.547 0.864
C6 -0.349 -0.741 1.451
C7 -1.800 -1.112 1.401
O8 -2.481 -0.414 0.338
C9 -2.381 -0.953 -0.895
N10 -1.850 -2.088 -1.095
C11 -2.918 0.008 -1.918
C12 -1.858 1.042 -2.285
C13 -0.773 0.459 -3.149
O14 -0.828 -0.593 -3.731
O15 0.291 1.280 -3.229
C16 0.047 0.438 2.071
C17 1.385 0.825 2.114
H18 3.838 1.468 3.203
H19 3.650 2.352 1.668
H20 5.173 1.512 2.032
H21 2.730 -1.797 0.452
H22 0.331 -2.459 0.368
H23 -2.314 -0.784 2.301
H24 -1.933 -2.183 1.266
H25 -1.850 -2.288 -2.088
H26 -3.223 -0.537 -2.809
H27 -3.785 0.516 -1.499
H28 -1.403 1.476 -1.395
H29 -2.299 1.868 -2.846
H30 0.929 0.843 -3.807
H31 -0.698 1.072 2.536
H32 1.657 1.746 2.606

Forces:
C1 -1.596 1.293 -0.160
O2 -1.666 -0.561 0.739
C3 3.605 -3.808 -3.705
C4 -5.328 2.449 2.300
C5 5.452 -2.244 -1.701
C6 -3.653 1.297 1.718
C7 -0.407 -0.984 0.981
O8 0.545 -1.031 -0.012
C9 -0.505 1.918 -1.728
N10 0.644 -2.419 -1.639
C11 0.193 1.318 1.386
C12 -3.111 -0.084 1.137
C13 3.937 3.606 0.327
O14 -0.253 -1.992 -1.071
O15 -4.143 0.083 2.163
C16 2.331 -1.851 -2.237
C17 -0.677 3.008 2.751
H18 0.105 0.152 -1.095
H19 -0.089 -0.455 1.094
H20 1.943 -0.122 0.142
H21 1.642 -0.824 -0.609
H22 -0.295 1.270 0.473
H23 0.535 -0.171 -0.312
H24 0.079 1.822 -0.108
H25 0.094 0.527 1.881
H26 0.037 -0.804 -0.710
H27 -0.234 0.614 0.059
H28 0.375 -0.143 -0.474
H29 0.278 -0.562 0.331
H30 2.493 -1.727 -2.265
H31 -1.691 1.364 1.048
H32 -0.641 -0.943 -0.701

Work:
C1 0.006
O2 0.025
C3 0.229
C4 0.253
C5 0.096
C6 0.108
C7 0.017
O8 0.043
C9 0.007
N10 0.119
C11 0.030
C12 0.138
C13 0.220
O14 -0.036
O15 0.119
C16 0.076
C17 0.052
H18 0.050
H19 0.022
H20 0.056
H21 0.001
H22 0.052
H23 -0.002
H24 0.059
H25 0.003
H26 0.010
H27 0.014
H28 0.003
H29 0.001
H30 0.040
H31 0.034
H32 0.010

Sum of the work: 1.853 eV. Energy above the relaxed shape: 1.892 eV